**Enthalpies of homolysis of NCc1cncnc1 (calculated, isolated molecules, 298.15 K, ±0.5 kcal/mol)**

bond	radicals formed	enthalpy of homolysis (kcal/mol)
C-N	amino radical, [NH2] + [CH2]c1cncnc1	73.7
C-C	[CH2]N + [c]1cncnc1	96.8
N-H	[NH]Cc1cncnc1 + hydrogen atom, [H]	100.5
C-H	N[CH]c1cncnc1 + hydrogen atom, [H]	80.1
C-H	NCc1[c]ncnc1 + hydrogen atom, [H]	106.1
C-H	NCc1cn[c]nc1 + hydrogen atom, [H]	109.0